Isomers of C18H17N (calculated, isolated molecules, 298.15 K, ±0.8 kcal/mol)

isomer	relative enthalpy (kcal/mol)
c1ccc(CCCc2ccc3ccccc3n2)cc1	0.0
C=Cc1ccc2cn([C@H](C)c3ccccc3)cc2c1	26.8